## Computed tautomeric equilibria (gas phase, 298.15 K, ±1.2 to 4 kJ/mol)

tautomer A	tautomer B	ΔH (A to B) (kJ/mol)	ΔG (A to B) (kJ/mol)
NCc1cccc(N=C(O)CC(N)=O)c1	NCc1cccc(NC(=O)CC(N)=O)c1	-53	-53
NCc1cccc(NC(O)=CC(N)=O)c1	NCc1cccc(NC(=O)CC(N)=O)c1	-37	-40
N=C(O)C=C(O)Nc1cccc(CN)c1	NCc1cccc(NC(=O)CC(N)=O)c1	-117	-120
NCc1cccc(N=C(O)C=C(N)O)c1	NCc1cccc(NC(=O)CC(N)=O)c1	-83	-88
C=C1C=C(SC)C=C(CN)N1	CSc1cc(C)nc(CN)c1	-92	-93
C#CC1=NC(C(=C)O)N=C1	C#Cc1c[nH]c(C(C)=O)n1	-148	-151
C#Cc1cnc(C(=C)O)[nH]1	C#Cc1c[nH]c(C(C)=O)n1	-47	-50
C#Cc1cnc(C(C)=O)[nH]1	C#Cc1c[nH]c(C(C)=O)n1	2	2
C#CC1=NC(C(C)=O)N=C1	C#Cc1c[nH]c(C(C)=O)n1	-106	-106
C=C(O)OC(=O)CC=C(O)S(C)(=O)=O	CC(=O)OC(=O)CCC(=O)S(C)(=O)=O	-109	-113
CC(=O)OC(O)=CCC(=O)S(C)(=O)=O	CC(=O)OC(=O)CCC(=O)S(C)(=O)=O	-60	-63
CC(=O)OC(=O)CC=C(O)S(C)(=O)=O	CC(=O)OC(=O)CCC(=O)S(C)(=O)=O	-34	-33
C=C(O)OC(=O)CCC(=O)S(C)(=O)=O	CC(=O)OC(=O)CCC(=O)S(C)(=O)=O	-76	-79
CC#CCN=O	CC#CC=NO	-72	-70
NS(=O)(=O)c1cccc(OC(=O)C=Cc2nnc[nH]2)c1	NS(=O)(=O)c1cccc(OC(=O)C=Cc2nc[nH]n2)c1	-30	-30
NS(=O)(=O)c1cccc(OC(=O)CC=C2N=CN=N2)c1	NS(=O)(=O)c1cccc(OC(=O)C=Cc2nc[nH]n2)c1	-114	-112
NS(=O)(=O)c1cccc(OC(=O)C=Cc2ncn[nH]2)c1	NS(=O)(=O)c1cccc(OC(=O)C=Cc2nc[nH]n2)c1	-4	-4